## Conformers of CNc1ccc(N(C)C)c(N(C)[C@@H]2CCC[C@H](CCl)OC2)n1 (computed, gas phase, atoms numbered as in the SMILES, hydrogens last, machine-learned potential, ±0.4 kJ/mol)

conformer  shape                                                                                                   energy above the lowest (kJ/mol)
1          C1-N2-C3-C4 -167°; C5-C6-N7-C8 115°; C6-C10-N11-C12 -57°; C10-N11-C13-C14 -153°; C16-C17-C18-Cl19 169°  0.00
2          C1-N2-C3-C4 -167°; C5-C6-N7-C8 107°; C6-C10-N11-C12 165°; C10-N11-C13-C14 -89°; C16-C17-C18-Cl19 65°    6.76
3          C1-N2-C3-C4 18°; C5-C6-N7-C8 110°; C6-C10-N11-C12 -42°; C10-N11-C13-C14 77°; C16-C17-C18-Cl19 -59°      7.49
4          C1-N2-C3-C4 165°; C5-C6-N7-C8 18°; C6-C10-N11-C12 43°; C10-N11-C13-C14 55°; C16-C17-C18-Cl19 67°        7.54
5          C1-N2-C3-C4 166°; C5-C6-N7-C8 109°; C6-C10-N11-C12 -39°; C10-N11-C13-C14 -145°; C16-C17-C18-Cl19 64°    11.37